Calculated reaction thermochemistry (gas phase, 298.15 K, ±3 kJ/mol)

| reaction | type | reaction enthalpy (kJ/mol) |
| --- | --- | --- |
| CC(=O)OCNS(=O)(=O)CS + ClCl (chlorine) -> O=C(CCl)OCNS(=O)(=O)CS + Cl (hydrogen chloride) | chlorination of a saturated carbon | -85.7 |
| CC(=O)OCNS(=O)(=O)CS + ClCl (chlorine) -> CC(=O)OC(Cl)NS(=O)(=O)CS + Cl (hydrogen chloride) | chlorination of a saturated carbon | -112.3 |